# Calculated conformers (gas phase, atoms numbered as in the SMILES, hydrogens last, ±0.1 kcal/mol)

## C#C[C@@H](COc1[nH]c(Cl)nc1CC=O)S(N)(=O)=O

{"conformer": "1", "shape": "C2-C3-C4-O5 68°; C3-C4-O5-C6 143°; C4-O5-C6-N7 -73°; N10-C11-C12-C13 -73°; C11-C12-C13-O14 -130°; hydrogen bond N7-H···O18 2.05 Å", "delta_e_kcal_per_mol": 0.00}
{"conformer": "2", "shape": "C2-C3-C4-O5 -59°; C3-C4-O5-C6 83°; C4-O5-C6-N7 -128°; N10-C11-C12-C13 81°; C11-C12-C13-O14 109°; hydrogen bond N16-H···O14 2.13 Å", "delta_e_kcal_per_mol": 0.14}
{"conformer": "3", "shape": "C2-C3-C4-O5 60°; C3-C4-O5-C6 163°; C4-O5-C6-N7 91°; N10-C11-C12-C13 92°; C11-C12-C13-O14 104°; hydrogen bond N16-H···O14 1.93 Å", "delta_e_kcal_per_mol": 0.19}
{"conformer": "4", "shape": "C2-C3-C4-O5 -156°; C3-C4-O5-C6 -139°; C4-O5-C6-N7 92°; N10-C11-C12-C13 -94°; C11-C12-C13-O14 -104°; hydrogen bond N7-H···O17 2.07 Å", "delta_e_kcal_per_mol": 1.38}
{"conformer": "5", "shape": "C2-C3-C4-O5 -159°; C3-C4-O5-C6 -137°; C4-O5-C6-N7 96°; N10-C11-C12-C13 157°; C11-C12-C13-O14 114°; hydrogen bond N7-H···O18 2.07 Å", "delta_e_kcal_per_mol": 1.85}

## NC[C@@H]1C[C@@H](Cl)NC[C@@H]1CNc1c(Cl)nc([N+](=O)[O-])n1C(=O)O

{"conformer": "1", "shape": "H24-N1-C2-C3 -172°; N1-C2-C3-C4 -168°; C8-C9-C10-N11 167°; C9-C10-N11-C12 177°; C10-N11-C12-C13 70°", "delta_e_kcal_per_mol": 0.00}
{"conformer": "2", "shape": "H24-N1-C2-C3 -49°; N1-C2-C3-C4 77°; C8-C9-C10-N11 60°; C9-C10-N11-C12 56°; C10-N11-C12-C13 37°; hydrogen bond N11-H···O22 2.02 Å", "delta_e_kcal_per_mol": 0.40}
{"conformer": "3", "shape": "H24-N1-C2-C3 84°; N1-C2-C3-C4 64°; C8-C9-C10-N11 175°; C9-C10-N11-C12 171°; C10-N11-C12-C13 -44°; C2 on C3 axial; Cl6 on C5 equatorial; C10 on C9 equatorial; hydrogen bond N11-H···O22 2.02 Å", "delta_e_kcal_per_mol": 3.44}
{"conformer": "4", "shape": "H24-N1-C2-C3 164°; N1-C2-C3-C4 71°; C8-C9-C10-N11 173°; C9-C10-N11-C12 168°; C10-N11-C12-C13 -10°; C2 on C3 axial; Cl6 on C5 equatorial; C10 on C9 equatorial; hydrogen bond N11-H···O22 2.07 Å", "delta_e_kcal_per_mol": 3.84}
{"conformer": "5", "shape": "H24-N1-C2-C3 163°; N1-C2-C3-C4 65°; C8-C9-C10-N11 67°; C9-C10-N11-C12 -176°; C10-N11-C12-C13 -106°; C2 on C3 axial; Cl6 on C5 equatorial; C10 on C9 equatorial", "delta_e_kcal_per_mol": 4.32}

## NC[C@@H]1C[C@@H](Cl)NC[C@H]1CNc1c(Cl)nc([N+](=O)[O-])n1C(=O)O

{"conformer": "1", "shape": "H24-N1-C2-C3 75°; N1-C2-C3-C4 -154°; C8-C9-C10-N11 56°; C9-C10-N11-C12 98°; C10-N11-C12-C13 56°; C2 on C3 equatorial; Cl6 on C5 axial; C10 on C9 equatorial; hydrogen bond N11-H···O22 2.17 Å", "delta_e_kcal_per_mol": 0.00}
{"conformer": "2", "shape": "H24-N1-C2-C3 -154°; N1-C2-C3-C4 -167°; C8-C9-C10-N11 -164°; C9-C10-N11-C12 55°; C10-N11-C12-C13 46°", "delta_e_kcal_per_mol": 3.93}
{"conformer": "3", "shape": "H24-N1-C2-C3 -173°; N1-C2-C3-C4 -175°; C8-C9-C10-N11 68°; C9-C10-N11-C12 -169°; C10-N11-C12-C13 78°; hydrogen bond N11-H···N7 2.15 Å", "delta_e_kcal_per_mol": 4.92}
{"conformer": "4", "shape": "H24-N1-C2-C3 -66°; N1-C2-C3-C4 -168°; C8-C9-C10-N11 61°; C9-C10-N11-C12 80°; C10-N11-C12-C13 38°; hydrogen bond N11-H···O22 2.01 Å", "delta_e_kcal_per_mol": 6.08}
{"conformer": "5", "shape": "H24-N1-C2-C3 68°; N1-C2-C3-C4 -169°; C8-C9-C10-N11 -109°; C9-C10-N11-C12 -93°; C10-N11-C12-C13 -82°; C2 on C3 equatorial; Cl6 on C5 axial; C10 on C9 equatorial", "delta_e_kcal_per_mol": 9.68}

## NC[C@@H]1C[C@H](Cl)NC[C@H]1CNc1c(Cl)nc([N+](=O)[O-])n1C(=O)O

{"conformer": "1", "shape": "H24-N1-C2-C3 -54°; N1-C2-C3-C4 70°; C8-C9-C10-N11 -155°; C9-C10-N11-C12 53°; C10-N11-C12-C13 30°; C2 on C3 equatorial; Cl6 on C5 equatorial; C10 on C9 equatorial; hydrogen bond N11-H···O22 1.99 Å", "delta_e_kcal_per_mol": 0.00}
{"conformer": "2", "shape": "H24-N1-C2-C3 -170°; N1-C2-C3-C4 -155°; C8-C9-C10-N11 -67°; C9-C10-N11-C12 -65°; C10-N11-C12-C13 -42°; C2 on C3 equatorial; Cl6 on C5 equatorial; C10 on C9 equatorial; hydrogen bond N11-H···O22 2.03 Å", "delta_e_kcal_per_mol": 0.88}
{"conformer": "3", "shape": "H24-N1-C2-C3 -154°; N1-C2-C3-C4 -172°; C8-C9-C10-N11 -176°; C9-C10-N11-C12 -139°; C10-N11-C12-C13 114°; hydrogen bond N11-H···N1 2.01 Å", "delta_e_kcal_per_mol": 3.40}
{"conformer": "4", "shape": "H24-N1-C2-C3 -73°; N1-C2-C3-C4 -61°; C8-C9-C10-N11 -68°; C9-C10-N11-C12 -66°; C10-N11-C12-C13 92°; C2 on C3 equatorial; Cl6 on C5 equatorial; C10 on C9 equatorial", "delta_e_kcal_per_mol": 4.13}
{"conformer": "5", "shape": "H24-N1-C2-C3 -64°; N1-C2-C3-C4 73°; C8-C9-C10-N11 -160°; C9-C10-N11-C12 137°; C10-N11-C12-C13 67°; C2 on C3 equatorial; Cl6 on C5 equatorial; C10 on C9 equatorial", "delta_e_kcal_per_mol": 4.64}

## c1ccc(Cc2nccc3ccccc23)cc1

{"conformer": "1", "shape": "C3-C4-C5-C6 135°; C4-C5-C6-N7 107°", "delta_e_kcal_per_mol": 0.00}
{"conformer": "2", "shape": "C3-C4-C5-C6 -47°; C4-C5-C6-N7 106°", "delta_e_kcal_per_mol": 0.00}
{"conformer": "3", "shape": "C3-C4-C5-C6 90°; C4-C5-C6-N7 0°", "delta_e_kcal_per_mol": 2.26}